# Calculated conformers (isolated molecules, atoms numbered as in the SMILES, hydrogens last, machine-learned potential, ±0.4 kJ/mol)

## CS[C@@H]1CCC[C@@H](C2CC2)N1

| conformer | shape | relative energy (kJ/mol) |
| --- | --- | --- |
| 1 | C1-S2-C3-C4 -178°; C6-C7-C8-C9 -87°; S2 on C3 axial; C8 on C7 equatorial | 0.00 |
| 2 | C1-S2-C3-C4 -73°; C6-C7-C8-C9 -156°; S2 on C3 axial; C8 on C7 equatorial | 4.51 |
| 3 | C1-S2-C3-C4 180°; C6-C7-C8-C9 47°; S2 on C3 axial; C8 on C7 equatorial | 12.15 |
| 4 | C1-S2-C3-C4 -74°; C6-C7-C8-C9 77°; S2 on C3 axial; C8 on C7 equatorial | 12.49 |
| 5 | C1-S2-C3-C4 33°; C6-C7-C8-C9 -157°; S2 on C3 axial; C8 on C7 equatorial | 18.03 |

## CS[C@@H]1CCC[C@H](C2CC2)N1

| conformer | shape | relative energy (kJ/mol) |
| --- | --- | --- |
| 1 | C1-S2-C3-C4 60°; C6-C7-C8-C9 156°; S2 on C3 equatorial; C8 on C7 equatorial | 0.00 |
| 2 | C1-S2-C3-C4 -79°; C6-C7-C8-C9 86°; S2 on C3 equatorial; C8 on C7 equatorial | 6.23 |
| 3 | C1-S2-C3-C4 60°; C6-C7-C8-C9 -76°; S2 on C3 equatorial; C8 on C7 equatorial | 6.46 |
| 4 | C1-S2-C3-C4 -171°; C6-C7-C8-C9 87°; S2 on C3 equatorial; C8 on C7 equatorial | 6.89 |
| 5 | C1-S2-C3-C4 60°; C6-C7-C8-C9 23°; S2 on C3 equatorial; C8 on C7 equatorial | 10.78 |

## CS[C@@H]1CCC[C@@H](C=O)N1

| conformer | shape | relative energy (kJ/mol) |
| --- | --- | --- |
| 1 | C1-S2-C3-C4 -179°; C6-C7-C8-O9 139°; S2 on C3 axial; C8 on C7 equatorial | 0.00 |
| 2 | C1-S2-C3-C4 59°; C6-C7-C8-O9 132°; S2 on C3 equatorial; C8 on C7 axial | 7.09 |
| 3 | C1-S2-C3-C4 -83°; C6-C7-C8-O9 132°; S2 on C3 equatorial; C8 on C7 axial | 12.33 |
| 4 | C1-S2-C3-C4 -169°; C6-C7-C8-O9 135°; S2 on C3 equatorial; C8 on C7 axial | 12.35 |
| 5 | C1-S2-C3-C4 -51°; C6-C7-C8-O9 -20°; S2 on C3 equatorial; C8 on C7 axial | 18.78 |